Calculated torsional profiles (gas phase, the rest relaxed at each angle, atoms numbered as in the SMILES, hydrogens last, ±0.1 kcal/mol)

**CCOC(C)=O**

C1-C2-O3-C4 angle (degrees): torsional energy (kcal/mol)
0: 7.5
30: 5.3
60: 1.3
90: 0.2
120: 1.0
150: 0.6
180: 0.0
210: 0.6
240: 1.0
270: 0.2
300: 1.3
330: 5.3

**[SiH3]c1ccc(-c2ccc(Cl)cc2)o1**

C4-C5-C6-C7 angle (degrees): torsional energy (kcal/mol)
0: 0.0
30: 0.5
60: 2.6
90: 4.4
120: 2.6
150: 0.5
180: 0.0
210: 0.5
240: 2.6
270: 4.4
300: 2.6
330: 0.5

**C=CC(C)=C=O**

C1-C2-C3-C4 angle (degrees): torsional energy (kcal/mol)
0: 0.0
30: 2.1
60: 5.9
90: 6.3
120: 4.3
150: 3.0
180: 2.9
210: 3.0
240: 4.3
270: 6.3
300: 5.9
330: 2.1

**COCF**

C1-O2-C3-F4 angle (degrees): torsional energy (kcal/mol)
0: 6.7
30: 3.8
60: 0.1
90: 0.9
120: 3.6
150: 4.4
180: 4.0
210: 4.4
240: 3.6
270: 0.9
300: 0.1
330: 3.8

**C[SiH2]c1ccncc1**

C1-Si2-C3-C4 angle (degrees): torsional energy (kcal/mol)
0: 0.1
30: 0.1
60: 0.0
90: 0.0
120: 0.0
150: 0.1
180: 0.1
210: 0.1
240: 0.0
270: 0.0
300: 0.0
330: 0.1